**Enthalpies of homolysis (calculated, isolated molecules, 298.15 K, ±0.019 eV)**

COC(=O)OCCl

bond: radicals formed, enthalpy of homolysis (eV)
C-O: methyl radical ([CH3]) + [O]C(=O)OCCl, 3.887
C-O: methoxy radical (C[O]) + O=[C]OCCl, 4.482
C-O: CO[C]=O + [O]CCl, 4.283
C-O: COC([O])=O + [CH2]Cl, 3.750
C-Cl: [CH2]OC(=O)OC + chlorine atom ([Cl]), 3.589
C-H: [CH2]OC(=O)OCCl + hydrogen atom ([H]), 4.352
C-H: COC(=O)O[CH]Cl + hydrogen atom ([H]), 4.298

COC(=O)OCF

C-O: methyl radical ([CH3]) + [O]C(=O)OCF, 3.882
C-O: methoxy radical (C[O]) + O=[C]OCF, 4.464
C-O: CO[C]=O + [O]CF, 4.215
C-O: COC([O])=O + [CH2]F, 4.097
C-F: [CH2]OC(=O)OC + fluorine atom ([F]), 5.013
C-H: [CH2]OC(=O)OCF + hydrogen atom ([H]), 4.352
C-H: COC(=O)O[CH]F + hydrogen atom ([H]), 4.434

COC(=O)OCN

C-O: methyl radical ([CH3]) + NCOC([O])=O, 3.807
C-O: methoxy radical (C[O]) + NCO[C]=O, 4.400
C-O: CO[C]=O + NC[O], 4.424
C-O: COC([O])=O + [CH2]N, 3.815
C-N: [CH2]OC(=O)OC + amino radical ([NH2]), 3.962
C-H: [CH2]OC(=O)OCN + hydrogen atom ([H]), 4.258
C-H: COC(=O)O[CH]N + hydrogen atom ([H]), 4.233
N-H: COC(=O)OC[NH] + hydrogen atom ([H]), 4.490

COC(=O)OCNC(C)=O

C-O: methyl radical ([CH3]) + CC(=O)NCOC([O])=O, 3.860
C-O: methoxy radical (C[O]) + CC(=O)NCO[C]=O, 4.470
C-O: CO[C]=O + CC(=O)NC[O], 4.480
C-O: COC([O])=O + [CH2]NC(C)=O, 3.771
C-N: [CH2]OC(=O)OC + CC([NH])=O, 4.310
C-N: COC(=O)OC[NH] + acetyl radical (C[C]=O), 4.251
C-C: COC(=O)OCN[C]=O + methyl radical ([CH3]), 3.870
C-H: [CH2]OC(=O)OCNC(C)=O + hydrogen atom ([H]), 4.334
C-H: COC(=O)O[CH]NC(C)=O + hydrogen atom ([H]), 4.276
N-H: COC(=O)OC[N]C(C)=O + hydrogen atom ([H]), 4.792
C-H: [CH2]C(=O)NCOC(=O)OC + hydrogen atom ([H]), 4.268

COC(=O)OCO

C-O: methyl radical ([CH3]) + [O]C(=O)OCO, 3.887
C-O: methoxy radical (C[O]) + O=[C]OCO, 4.499
C-O: CO[C]=O + [O]CO, 4.413
C-O: COC([O])=O + [CH2]O, 4.063
C-O: [CH2]OC(=O)OC + hydroxyl radical ([OH]), 4.395
C-H: [CH2]OC(=O)OCO + hydrogen atom ([H]), 4.343
C-H: COC(=O)O[CH]O + hydrogen atom ([H]), 4.268
O-H: COC(=O)OC[O] + hydrogen atom ([H]), 4.661

COC(=O)OCS

C-O: methyl radical ([CH3]) + [O]C(=O)OCS, 3.865
C-O: methoxy radical (C[O]) + O=[C]OCS, 4.478
C-O: CO[C]=O + [O]CS, 4.411
C-O: COC([O])=O + [CH2]S, 3.622
C-S: [CH2]OC(=O)OC + sulfanyl radical ([SH]), 3.248
C-H: [CH2]OC(=O)OCS + hydrogen atom ([H]), 4.340
C-H: COC(=O)O[CH]S + hydrogen atom ([H]), 4.217
S-H: COC(=O)OC[S] + hydrogen atom ([H]), 3.809

COC(=O)OC[SiH3]

C-O: methyl radical ([CH3]) + [O]C(=O)OC[SiH3], 3.811
C-O: methoxy radical (C[O]) + O=[C]OC[SiH3], 4.438
C-O: CO[C]=O + [O]C[SiH3], 4.111
C-O: COC([O])=O + [CH2][SiH3], 3.578
C-Si: [CH2]OC(=O)OC + [SiH3], 3.542
C-H: [CH2]OC(=O)OC[SiH3] + hydrogen atom ([H]), 4.331
C-H: COC(=O)O[CH][SiH3] + hydrogen atom ([H]), 4.060
Si-H: COC(=O)OC[SiH2] + hydrogen atom ([H]), 4.025

COC(=O)OC[Si](C)(C)C

C-O: methyl radical ([CH3]) + C[Si](C)(C)COC([O])=O, 3.777
C-O: methoxy radical (C[O]) + C[Si](C)(C)CO[C]=O, 4.418
C-O: CO[C]=O + C[Si](C)(C)C[O], 4.042
C-O: COC([O])=O + [CH2][Si](C)(C)C, 3.644
C-Si: [CH2]OC(=O)OC + C[Si](C)C, 3.794
C-Si: COC(=O)OC[Si](C)C + methyl radical ([CH3]), 4.039
C-H: [CH2]OC(=O)OC[Si](C)(C)C + hydrogen atom ([H]), 4.321
C-H: COC(=O)O[CH][Si](C)(C)C + hydrogen atom ([H]), 4.071
C-H: [CH2][Si](C)(C)COC(=O)OC + hydrogen atom ([H]), 4.388